# Geometry (calculated, isolated molecules, Å, at the energy minimum)

## CC(C)[C@@H]1O[C@H]1Cc1ccccc1, C12H16O

29
C12H16O
H 2.2300 -2.4561 -1.4516
O -2.2491 -0.8844 -1.2098
C 2.4444 -1.4624 -1.0792
C -2.2895 0.0935 1.0920
C 1.7929 0.8240 -0.7612
C -0.8784 -0.9777 -0.8054
H -0.3588 0.4320 2.0297
H -0.6763 -1.8080 -0.1336
H 0.2253 -1.6183 -2.5121
C -1.7275 0.0959 -0.3003
C -1.3589 0.8655 2.0203
H 1.0668 1.6181 -0.8820
H -2.3395 -0.9494 1.4158
H -1.6098 1.0800 -0.7523
H -1.2720 1.9047 1.6969
H -1.7438 0.8672 3.0393
H 4.8884 0.2726 0.5051
C 3.6601 -1.2053 -0.4525
H -3.6757 1.7237 0.7839
H -4.1375 0.6304 2.0878
H 3.2208 2.0822 0.2253
C 1.4982 -0.4525 -1.2425
H -4.3407 0.1320 0.4036
C 3.0061 1.0862 -0.1362
H -0.1669 0.0978 -2.4871
C 3.9435 0.0701 0.0212
H 4.3848 -1.9991 -0.3383
C 0.1596 -0.7392 -1.8691
C -3.6968 0.6766 1.0923

Rotational constants (GHz): 1.545, 0.425, 0.366

## CC(C)[C@@H]1O[C@@H]1Cl, C5H9ClO

16
C5H9ClO
O 1.5633 -0.7861 -1.3345
H 1.6240 1.0047 -2.4506
C -1.0185 1.0273 0.7586
Cl 2.5806 1.5148 -0.3564
H -0.9402 -1.5320 1.8508
C -0.0532 -0.1183 0.4768
C 1.5488 0.6056 -1.4492
H -1.5867 -1.6240 0.2131
C 0.3545 -0.0772 -0.9661
H -1.3414 1.0053 1.7984
H -0.5535 1.9932 0.5647
H 0.0147 -2.2822 0.5681
C -0.6763 -1.4719 0.7957
H -0.4534 -0.2134 -1.6813
H -1.9086 0.9439 0.1323
H 0.8459 0.0103 1.0796

Rotational constants (GHz): 3.481, 1.449, 1.198

## CC(C)[C@@H]1O[C@H]1Cl, C5H9ClO

16
C5H9ClO
C 1.3223 0.6515 0.7860
Cl 0.0832 -3.5492 -0.8769
C -0.1121 0.4159 0.3278
H 1.3775 1.5259 1.4327
C -0.1654 -0.7864 -0.5687
H -0.6873 2.4998 0.2542
O -1.4735 -1.3604 -0.8040
C -0.5358 -2.1090 -0.0887
H -0.0668 1.8703 -1.2717
H 1.9744 0.8292 -0.0705
C -0.6777 1.6291 -0.4003
H 0.4487 -0.7525 -1.4641
H -0.7652 -2.3024 0.9501
H -0.7394 0.2031 1.1972
H -1.6952 1.4401 -0.7383
H 1.7121 -0.2052 1.3352

Rotational constants (GHz): 4.801, 1.107, 0.961

## CC(C)[C@@H]1O[C@H]1N, C5H11NO

18
C5H11NO
H -0.3904 0.0033 2.2441
H -1.8278 0.3263 -2.3354
C 0.0788 1.7121 -0.8549
O -0.3068 -1.6298 0.8981
C 0.2950 -0.5053 0.2289
H 0.4091 2.2204 0.0506
N 1.5057 -0.8651 2.3920
H 0.9558 1.5293 -1.4785
H 1.3077 -1.3529 3.2542
H -1.6010 -1.2421 -1.5501
C -0.6296 0.4020 -0.5322
H -1.4885 0.6043 0.1127
H 2.1331 -1.4354 1.8427
H -0.5829 2.3824 -1.4022
H -0.2784 -0.5060 -2.4612
C 0.3199 -0.5875 1.6788
H 1.2176 -0.7582 -0.2934
C -1.1173 -0.2977 -1.7943

Rotational constants (GHz): 5.031, 1.650, 1.354

## CC(C)[C@@H]1O[C@H]1N(C)C, C7H15NO

24
C7H15NO
H -0.4885 1.9070 1.8816
C -0.9482 1.7254 -0.2229
H -0.9459 2.3811 -1.0993
H 2.4003 -1.0565 -1.2532
C -2.3539 1.1699 -0.0486
C 0.0876 0.6621 -0.4948
H -3.0774 1.9837 -0.0283
C -0.5191 2.5397 0.9932
H 3.0647 -1.8948 0.1599
N 1.0238 -1.5697 0.2902
H -0.9796 -1.0440 0.3709
H 0.4703 2.9763 0.8553
O -0.2211 -0.3443 -1.4713
H -1.2218 3.3503 1.1817
C 2.3393 -1.1510 -0.1626
H -0.2352 -3.2359 0.2854
H 0.7686 -3.0991 -1.1698
C 0.7482 -2.9502 -0.0837
H 1.0932 1.0577 -0.6022
H -2.4446 0.6263 0.8928
H -2.6139 0.4982 -0.8650
C -0.0456 -0.7281 -0.0776
H 1.4901 -3.6020 0.3737
H 2.6087 -0.2023 0.2946

Rotational constants (GHz): 3.089, 0.931, 0.841

## CC(C)[C@@H]1O[C@@H]1OC(F)(F)F, C6H9F3O2

20
C6H9F3O2
H 1.3424 -1.7931 1.6675
H 0.0518 -1.6264 -1.1709
F 0.5878 3.0092 -2.4303
C -1.8546 -0.8414 0.7044
C 0.2580 -1.8760 1.6145
H -0.0738 0.2149 1.2722
H -2.2779 -0.0067 0.1468
H 0.0096 -2.8381 1.1626
C -0.3372 -0.7325 0.8025
H -2.1444 -1.7683 0.2061
H -0.1380 -1.8709 2.6291
F 2.2081 2.6532 -1.0741
C 0.2520 -0.7374 -0.5791
H -2.2990 -0.8470 1.6984
H 0.5871 0.5533 -2.3790
F 0.5110 3.8174 -0.4357
O 1.6125 -0.2547 -0.7168
C 0.8863 2.7738 -1.1482
O 0.2414 1.6901 -0.6711
C 0.5769 0.4806 -1.2992

Rotational constants (GHz): 2.215, 0.585, 0.548